## Bonds broken and formed (computed, gas phase, 298.15 K, bond dissociation enthalpies in kcal/mol, ±0.5 kcal/mol)

CON1CCN(C(C)(C)C)CC1 + S (hydrogen sulfide) -> CS (methanethiol) + CC(C)(C)N1CCN(O)CC1
Broken: C-O in CON1CCN(C(C)(C)C)CC1 54.2, S-H in S (hydrogen sulfide) 90.9
Formed: C-S in CS (methanethiol) 74.4, O-H in CC(C)(C)N1CCN(O)CC1 74.9
ΔH = 145.1 - 149.3 = -4.2 kcal/mol

CSc1ccc(Cl)cc1 + N (ammonia) -> NCl + CSc1ccccc1 (methylthiobenzene)
Broken: Cl-C in CSc1ccc(Cl)cc1 96.5, N-H in N (ammonia) 107.2
Formed: Cl-N in NCl 61.3, C-H in CSc1ccccc1 (methylthiobenzene) 112.5
ΔH = 203.7 - 173.8 = 29.9 kcal/mol